## Computed conformers (isolated molecules, atoms numbered as in the SMILES, hydrogens last, from a machine-learned potential, ±0.1 kcal/mol)

### CCc1ccc(C#N)c([P@](C)CCN)c1

conformer: shape | ΔE (kcal/mol)
1: C1-C2-C3-C4 -84°; C6-C9-P10-C11 171°; C9-P10-C12-C13 42°; P10-C12-C13-N14 174°; C12-C13-N14-H30 63° | 0.00
2: C1-C2-C3-C4 -91°; C6-C9-P10-C11 53°; C9-P10-C12-C13 -62°; P10-C12-C13-N14 -176°; C12-C13-N14-H30 -58° | 0.02
3: C1-C2-C3-C4 85°; C6-C9-P10-C11 50°; C9-P10-C12-C13 -68°; P10-C12-C13-N14 -65°; C12-C13-N14-H30 61° | 0.09
4: C1-C2-C3-C4 90°; C6-C9-P10-C11 52°; C9-P10-C12-C13 -171°; P10-C12-C13-N14 67°; C12-C13-N14-H30 180° | 0.46
5: C1-C2-C3-C4 92°; C6-C9-P10-C11 52°; C9-P10-C12-C13 -176°; P10-C12-C13-N14 179°; C12-C13-N14-H30 -58° | 0.57

### CCc1ccc(/C(=N/c2nccnn2)N(C)C)[nH]1

1: C1-C2-C3-C4 -114°; C5-C6-C7-N8 -158°; C7-N8-C9-N10 -149°; C6-C7-N15-C16 31° | 0.00
2: C1-C2-C3-C4 -105°; C5-C6-C7-N8 -155°; C7-N8-C9-N10 -147°; C6-C7-N15-C16 32° | 0.01
3: C1-C2-C3-C4 2°; C5-C6-C7-N8 -155°; C7-N8-C9-N10 -147°; C6-C7-N15-C16 -159° | 0.03
4: C1-C2-C3-C4 -3°; C5-C6-C7-N8 -158°; C7-N8-C9-N10 -150°; C6-C7-N15-C16 -159° | 0.03

### CCc1ccc(/C(=N\c2nccnn2)N(C)C)[nH]1

1: C1-C2-C3-C4 118°; C5-C6-C7-N8 -134°; C7-N8-C9-N10 125°; C6-C7-N15-C16 34°; hydrogen bond N18-H···N14 1.96 Å | 0.00
2: C1-C2-C3-C4 -115°; C5-C6-C7-N8 -134°; C7-N8-C9-N10 122°; C6-C7-N15-C16 37°; hydrogen bond N18-H···N14 1.98 Å | 0.56
3: C1-C2-C3-C4 -106°; C5-C6-C7-N8 -134°; C7-N8-C9-N10 123°; C6-C7-N15-C16 36°; hydrogen bond N18-H···N14 1.97 Å | 0.59
4: C1-C2-C3-C4 113°; C5-C6-C7-N8 49°; C7-N8-C9-N10 -129°; C6-C7-N15-C16 -177° | 2.68

### CCc1ccc(C(=O)[C@H]2CCOC2)c(S(C)(=O)=O)c1

1: C1-C2-C3-C4 97°; C5-C6-C7-O8 100°; C6-C7-C9-C10 -11°; C6-C14-S15-C16 82° | 0.00
2: C1-C2-C3-C4 -82°; C5-C6-C7-O8 -99°; C6-C7-C9-C10 -151°; C6-C14-S15-C16 -80° | 0.16
3: C1-C2-C3-C4 -177°; C5-C6-C7-O8 -112°; C6-C7-C9-C10 45°; C6-C14-S15-C16 -82° | 0.49
4: C1-C2-C3-C4 91°; C5-C6-C7-O8 -112°; C6-C7-C9-C10 132°; C6-C14-S15-C16 -83° | 1.07

### CCc1ccc(C(=O)Cc2cccc(C#C/C=N\O)c2)cc1

1: C1-C2-C3-C4 -89°; C5-C6-C7-O8 -178°; C6-C7-C9-C10 -79°; C7-C9-C10-C11 -55°; C17-N18-O19-H36 180° | 0.00
2: C1-C2-C3-C4 -82°; C5-C6-C7-O8 2°; C6-C7-C9-C10 -76°; C7-C9-C10-C11 -52°; C17-N18-O19-H36 180° | 0.10
3: C1-C2-C3-C4 -87°; C5-C6-C7-O8 -176°; C6-C7-C9-C10 -77°; C7-C9-C10-C11 -50°; C17-N18-O19-H36 -180° | 0.10
4: C1-C2-C3-C4 -97°; C5-C6-C7-O8 -176°; C6-C7-C9-C10 -79°; C7-C9-C10-C11 -50°; C17-N18-O19-H36 -180° | 0.13

### CCc1ccc(C(=O)O)c2cnc(OC(=O)c3nnn[nH]3)nc12

1: C1-C2-C3-C4 -100°; C5-C6-C7-O8 171°; C6-C7-O9-H31 179°; N12-C13-O14-C15 -75°; C13-O14-C15-O16 -6° | 0.00
2: C1-C2-C3-C4 101°; C5-C6-C7-O8 175°; C6-C7-O9-H31 179°; N12-C13-O14-C15 -94°; C13-O14-C15-O16 0° | 0.01
3: C1-C2-C3-C4 -2°; C5-C6-C7-O8 176°; C6-C7-O9-H31 180°; N12-C13-O14-C15 -72°; C13-O14-C15-O16 -7° | 0.50
4: C1-C2-C3-C4 0°; C5-C6-C7-O8 175°; C6-C7-O9-H31 179°; N12-C13-O14-C15 -81°; C13-O14-C15-O16 -4° | 0.51
5: C1-C2-C3-C4 102°; C5-C6-C7-O8 -176°; C6-C7-O9-H31 -179°; N12-C13-O14-C15 -119°; C13-O14-C15-O16 8° | 0.88